Conformers, calculated (gas phase, atoms numbered as in the SMILES, hydrogens last, ±0.1 kcal/mol)

COc1cc(-c2ccc(C)cc2)no1

conformer	shape	ΔE (kcal/mol)
1	C1-O2-C3-C4 0°; C4-C5-C6-C7 174°	0.00
2	C1-O2-C3-C4 179°; C4-C5-C6-C7 2°	0.29

C=C[C@H](O/C=C/C(F)F)c1ccc(N)cc1

conformer	shape	ΔE (kcal/mol)
1	C1-C2-C3-O4 1°; C2-C3-O4-C5 165°; C3-O4-C5-C6 3°; C5-C6-C7-F8 5°; C2-C3-C10-C11 -102°	0.00
2	C1-C2-C3-O4 0°; C2-C3-O4-C5 165°; C3-O4-C5-C6 4°; C5-C6-C7-F8 3°; C2-C3-C10-C11 -99°	0.03
3	C1-C2-C3-O4 -121°; C2-C3-O4-C5 176°; C3-O4-C5-C6 -173°; C5-C6-C7-F8 123°; C2-C3-C10-C11 80°	0.35
4	C1-C2-C3-O4 0°; C2-C3-O4-C5 165°; C3-O4-C5-C6 1°; C5-C6-C7-F8 -5°; C2-C3-C10-C11 73°	0.41
5	C1-C2-C3-O4 -130°; C2-C3-O4-C5 76°; C3-O4-C5-C6 1°; C5-C6-C7-F8 5°; C2-C3-C10-C11 82°	1.19

C=C[C@H](O/C=C\C(F)F)c1ccc(N)cc1

conformer	shape	ΔE (kcal/mol)
1	C1-C2-C3-O4 -122°; C2-C3-O4-C5 175°; C3-O4-C5-C6 -174°; C5-C6-C7-F8 -117°; C2-C3-C10-C11 -101°	0.00
2	C1-C2-C3-O4 -121°; C2-C3-O4-C5 173°; C3-O4-C5-C6 170°; C5-C6-C7-F8 127°; C2-C3-C10-C11 85°	0.02
3	C1-C2-C3-O4 7°; C2-C3-O4-C5 76°; C3-O4-C5-C6 -177°; C5-C6-C7-F8 117°; C2-C3-C10-C11 41°	0.08
4	C1-C2-C3-O4 -121°; C2-C3-O4-C5 71°; C3-O4-C5-C6 -171°; C5-C6-C7-F8 129°; C2-C3-C10-C11 131°	0.43
5	C1-C2-C3-O4 0°; C2-C3-O4-C5 -76°; C3-O4-C5-C6 174°; C5-C6-C7-F8 126°; C2-C3-C10-C11 -162°	0.48

O=NOC/C=C/Cc1ccccc1

conformer	shape	ΔE (kcal/mol)
1	O1-N2-O3-C4 177°; N2-O3-C4-C5 -97°; O3-C4-C5-C6 2°; C5-C6-C7-C8 -1°; C6-C7-C8-C9 -90°	0.00
2	O1-N2-O3-C4 179°; N2-O3-C4-C5 -109°; O3-C4-C5-C6 -118°; C5-C6-C7-C8 0°; C6-C7-C8-C9 92°	0.04
3	O1-N2-O3-C4 177°; N2-O3-C4-C5 -89°; O3-C4-C5-C6 118°; C5-C6-C7-C8 -2°; C6-C7-C8-C9 -88°	0.09
4	O1-N2-O3-C4 -180°; N2-O3-C4-C5 -118°; O3-C4-C5-C6 -117°; C5-C6-C7-C8 -119°; C6-C7-C8-C9 60°	0.18
5	O1-N2-O3-C4 -176°; N2-O3-C4-C5 90°; O3-C4-C5-C6 -118°; C5-C6-C7-C8 -117°; C6-C7-C8-C9 -116°	0.19